Calculated positions (Å), relaxed positions (Å), forces (kcal/mol/Å, ±0.2) and work on the way back, half of force times distance (kcal/mol), distorted molecules. Atoms in the order of the SMILES, hydrogens last

# CC(C)COCc1ccc([N+](=O)[O-])cc1

C1: at (1.549, -0.644, 2.608); relaxed (1.478, -0.586, 2.553); force (-20.2, 91.6, -52.1); work (4.8)
C2: at (-0.017, -0.717, 2.706); relaxed (0.015, -0.948, 2.772); force (59.0, -251.0, 44.0); work (31.4)
C3: at (-0.727, -0.068, 3.735); relaxed (-0.648, 0.009, 3.755); force (116.1, 164.6, 43.7); work (11.4)
C4: at (-0.820, -1.002, 1.520); relaxed (-0.748, -0.924, 1.464); force (16.4, 103.1, -98.7); work (7.4)
O5: at (-0.167, -1.952, 0.536); relaxed (-0.196, -1.882, 0.577); force (-45.4, 53.8, 94.6); work (4.5)
C6: at (-0.846, -1.880, -0.700); relaxed (-0.789, -1.831, -0.699); force (112.8, -3.7, 7.5); work (3.1)
C7: at (-0.267, -0.751, -1.515); relaxed (-0.387, -0.605, -1.484); force (-138.5, 62.5, -78.9); work (11.6)
C8: at (0.875, -0.054, -1.448); relaxed (0.926, -0.138, -1.416); force (156.0, -120.1, 91.7); work (10.5)
C9: at (1.476, 0.969, -2.077); relaxed (1.320, 0.974, -2.146); force (-205.9, 41.7, -81.1); work (19.0)
C10: at (0.403, 1.643, -2.868); relaxed (0.379, 1.610, -2.942); force (11.0, -17.1, -56.6); work (2.2)
N11: at (0.960, 2.827, -3.895); relaxed (0.784, 2.790, -3.716); force (-95.5, -7.3, 105.1); work (17.9)
O12: at (2.098, 3.130, -3.451); relaxed (1.951, 3.143, -3.640); force (-53.0, 26.7, -73.5); work (11.0)
O13: at (-0.175, 3.478, -4.417); relaxed (-0.071, 3.348, -4.388); force (132.5, -32.9, 22.4); work (9.4)
C14: at (-0.996, 1.175, -3.109); relaxed (-0.934, 1.176, -3.028); force (87.0, -50.0, 58.2); work (5.0)
C15: at (-1.304, -0.115, -2.433); relaxed (-1.309, 0.061, -2.288); force (159.3, 91.1, 15.4); work (8.7)
H16: at (2.175, -0.553, 3.479); relaxed (2.026, -0.596, 3.495); force (-16.5, -11.4, 23.8); work (1.7)
H17: at (1.528, 0.505, 2.285); relaxed (1.559, 0.418, 2.129); force (27.6, -44.3, -7.9); work (3.0)
H18: at (2.122, -1.331, 1.908); relaxed (1.956, -1.284, 1.869); force (-33.4, 23.7, 10.5); work (3.1)
H19: at (-0.015, -1.986, 3.075); relaxed (-0.042, -1.964, 3.169); force (-4.7, 55.6, -3.7); work (0.5)
H20: at (-0.287, 0.007, 4.839); relaxed (-0.121, 0.012, 4.708); force (2.8, 0.0, -60.5); work (4.2)
H21: at (-1.623, -0.279, 4.003); relaxed (-1.685, -0.266, 3.944); force (-140.3, -49.8, 12.1); work (3.7)
H22: at (-0.800, 1.046, 3.267); relaxed (-0.633, 1.028, 3.366); force (-0.1, -37.0, 37.4); work (2.2)
H23: at (-2.013, -1.050, 1.608); relaxed (-1.808, -1.152, 1.631); force (65.5, -9.5, -0.9); work (7.2)
H24: at (-0.573, 0.286, 1.029); relaxed (-0.685, 0.080, 1.024); force (-29.9, -70.6, 5.4); work (8.9)
H25: at (-0.288, -2.776, -1.015); relaxed (-0.454, -2.727, -1.222); force (-46.3, -12.2, -31.7); work (6.8)
H26: at (-1.871, -1.709, -0.526); relaxed (-1.882, -1.874, -0.620); force (-31.8, -17.9, -12.1); work (2.2)
H27: at (1.853, -0.724, -0.870); relaxed (1.633, -0.646, -0.777); force (-71.2, 40.6, -21.5); work (8.4)
H28: at (2.419, 1.240, -2.039); relaxed (2.330, 1.351, -2.110); force (94.9, 29.6, 5.4); work (-2.8)
H29: at (-1.637, 1.793, -3.724); relaxed (-1.634, 1.709, -3.651); force (-0.8, -8.2, 2.3); work (0.4)
H30: at (-2.253, -0.348, -2.383); relaxed (-2.332, -0.285, -2.332); force (-107.5, -41.6, -0.2); work (2.9)

Sum of the work: 210.4 kcal/mol. Energy above the relaxed shape: 237.2 kcal/mol

# O=C(CO)[C@@H](O)B(O)O

O1: at (0.867, 0.429, 1.848); relaxed (0.889, 0.337, 1.829); force (45.9, -27.2, 83.7); work (1.0)
C2: at (0.349, 0.526, 0.805); relaxed (0.367, 0.535, 0.748); force (-2.7, 4.1, -111.8); work (3.2)
C3: at (-0.665, 1.563, 0.585); relaxed (-0.707, 1.584, 0.605); force (-77.7, 3.4, -13.4); work (1.5)
O4: at (-0.922, 2.193, 1.782); relaxed (-0.937, 2.242, 1.818); force (15.3, 7.9, 53.4); work (1.0)
C5: at (0.781, -0.227, -0.443); relaxed (0.816, -0.253, -0.453); force (29.7, -37.0, -10.1); work (1.1)
O6: at (1.994, -1.161, -0.206); relaxed (1.911, -1.084, -0.106); force (-46.7, 63.2, 101.4); work (9.4)
B7: at (-0.414, -1.153, -1.076); relaxed (-0.326, -1.167, -1.099); force (66.9, -14.7, 10.2); work (2.9)
O8: at (-1.499, -0.542, -1.548); relaxed (-1.457, -0.589, -1.577); force (-34.2, -31.9, -25.0); work (0.4)
O9: at (-0.088, -2.489, -1.187); relaxed (-0.121, -2.498, -1.167); force (-94.2, 36.3, -33.4); work (1.1)
H10: at (-0.406, 2.314, -0.170); relaxed (-0.390, 2.294, -0.165); force (11.3, -7.6, -2.1); work (0.2)
H11: at (-1.686, 1.126, 0.184); relaxed (-1.616, 1.102, 0.237); force (47.0, 10.2, 15.3); work (1.9)
H12: at (-0.281, 1.851, 2.488); relaxed (-0.346, 1.833, 2.463); force (-27.8, 12.4, -38.6); work (1.3)
H13: at (1.165, 0.500, -1.197); relaxed (1.128, 0.484, -1.205); force (-13.9, -6.6, 12.4); work (0.3)
H14: at (2.080, -0.919, 0.864); relaxed (2.104, -0.890, 0.822); force (4.0, -27.6, -86.5); work (1.5)
H15: at (-2.040, -1.215, -2.036); relaxed (-2.057, -1.230, -1.964); force (9.5, 23.9, 14.2); work (0.3)
H16: at (0.723, -2.675, -0.816); relaxed (0.742, -2.701, -0.785); force (67.6, -8.7, 30.3); work (1.2)

Sum of the work: 28.2 kcal/mol. Energy above the relaxed shape: 29.4 kcal/mol